## Geometry (calculated, gas phase, Å, at the energy minimum)

34
C11H18F2NPS
H 2.6255 -2.5882 -1.0343
H -3.0166 -1.4860 -0.4232
H -2.9399 0.9101 2.8745
S 1.4746 1.7876 0.7440
H 2.0243 2.4549 -3.2264
F 3.1270 -3.4729 0.6759
N 1.9331 -0.9009 0.8998
H -2.2396 1.8037 1.5163
C 0.1129 -1.5745 -0.3424
C -0.3031 -0.2498 0.3357
H -1.2165 1.6234 -0.3075
H -3.1871 0.2796 -0.3186
C 0.8161 1.5574 -0.9392
C 0.9393 0.1206 1.2100
C 2.1486 -3.0515 -0.1714
C 1.2175 -2.1166 0.5493
H 0.6969 0.1509 2.2769
C 1.3443 3.1617 -2.7697
H -1.2231 1.3015 2.8769
H -4.0549 -0.7767 0.8072
H 1.2172 4.1177 -3.2558
P -1.7379 -0.6227 1.4663
H -0.9415 0.4734 -1.6164
F 1.4745 -4.1576 -0.5823
H 2.6003 -1.0298 1.6479
H 1.4963 0.8984 -1.4827
H 0.0228 3.5876 -1.1957
C 0.6929 2.8630 -1.6470
H 0.7940 -2.6533 1.4075
C -0.5252 0.8694 -0.6878
C -3.1228 -0.6432 0.2588
C -2.0582 1.0106 2.2416
H -0.7117 -2.2776 -0.4521
H 0.5200 -1.3700 -1.3360
SMILES: C=C[C@@H]1C[C@@]2(P(C)C)C[C@@H](C(F)F)N[C@H]2S1

34
C11H18F2NPS
H -0.1744 -2.4003 -1.6590
C -0.4972 1.1677 -1.2210
H -1.5794 -1.4559 -2.1938
H 1.5166 -1.4859 -0.8288
H -1.1294 0.6848 -1.9648
H 0.2616 1.7387 -1.7594
H 2.0485 0.0785 -1.4083
H 0.5102 -2.7799 0.7696
N 1.4252 0.3135 1.7198
C 0.1875 0.1883 -0.2604
C -3.6443 2.9597 -0.9458
C 0.5898 1.1304 0.8677
P -1.1584 -1.0530 0.1906
H -0.0333 -1.8539 2.1938
C 2.3909 -0.1991 0.7276
F 3.9561 -1.8918 0.3249
C -1.1604 -2.0320 -1.3707
H -1.8111 -2.8917 -1.2096
F 3.8121 -1.0876 2.3557
H -4.7076 2.8024 -1.0531
C -0.3436 -2.3048 1.2551
C -1.3641 2.1595 -0.3668
H -3.2332 1.0079 -0.2709
H 1.1946 1.9284 0.4033
S -0.9163 1.9400 1.4251
C 3.0824 -1.4257 1.2574
H -3.2576 3.9411 -1.1892
H 1.9043 0.8599 2.4245
H 2.4090 -2.2312 1.5381
H -1.1026 3.1812 -0.6387
C -2.8388 1.9844 -0.5268
H 3.1829 0.5318 0.5257
C 1.5651 -0.4284 -0.5737
H -1.0851 -3.0772 1.4617
SMILES: C=C[C@@H]1C[C@@]2(P(C)C)C[C@H](C(F)F)N[C@@H]2S1

34
C11H18F2NPS
C -1.4740 2.3603 -1.5515
C 1.5028 0.1117 3.4715
F 2.8300 0.1893 3.7591
H 1.2838 1.8596 -0.5840
H -1.4272 -1.2556 -0.5693
H 1.0262 1.0300 3.8119
H 2.7959 1.0787 1.2324
C -0.5677 -0.6553 -0.8745
C -2.9932 1.0516 0.3953
H 2.0203 -1.6309 -3.5246
C -0.2342 0.4053 0.1705
H -3.7742 1.8113 0.3844
H -0.2001 -3.2194 -2.1346
F 1.0014 -0.9334 4.1828
H 1.0780 -3.0846 -4.1734
N 1.7870 1.0122 1.2475
H -0.7509 0.4020 2.3000
H -0.7955 -0.1988 -1.8384
C 0.6714 -1.5334 -1.0640
H -0.5497 -1.2150 1.6332
H -3.0482 0.5353 1.3534
C 1.3108 -0.1343 2.0008
S 2.0292 -0.3327 -1.1869
C -0.1632 -0.1979 1.6007
H 1.8321 -1.0663 1.7459
H -1.8981 1.5796 -2.1824
H -2.1066 3.2448 -1.6242
H 0.8259 -2.1447 -0.1703
C 0.5538 -2.4460 -2.2450
C 1.2182 0.8995 -0.0751
H -0.4887 2.6292 -1.9317
C 1.2571 -2.3813 -3.3736
H -3.1879 0.3402 -0.4076
P -1.3646 1.8889 0.2216
SMILES: C=C[C@@H]1C[C@@]2(P(C)C)C[C@H](C(F)F)N[C@H]2S1

45
C15H22FN3O3S
H -1.2003 -0.4579 3.1014
H -2.5974 2.4353 0.5496
H -1.7047 2.3153 -2.0676
H 1.2492 0.7611 3.8152
C -0.7315 2.0394 -0.1152
H 0.9012 -0.9704 2.2471
H -1.3363 1.9973 2.5736
H -0.6879 0.0537 -0.8689
C 2.6129 1.1043 2.1200
O -0.8180 -2.3231 -0.7164
H 0.7474 2.0120 2.6819
C 1.2324 1.0382 2.7615
C -0.7664 4.1109 -1.5138
H -1.0577 4.6478 -2.4047
C -1.8001 1.2201 1.9510
C -1.5414 -3.8761 -3.7639
F -2.1964 -4.5844 -4.6683
C 0.3642 -2.5874 -0.0047
H 2.0130 2.1260 0.3101
H -2.8279 -4.0125 -1.9282
C -1.0196 -0.0799 2.0920
N -1.9646 1.6456 0.5678
H 0.8171 -2.1474 -2.8792
H 0.8562 -3.5064 -0.3313
C -1.1109 2.8389 -1.3256
H -1.4489 -0.8095 1.4005
H 0.6404 1.0464 -1.4487
H 0.1203 -2.6496 1.0527
O 1.9223 -1.1718 -1.5916
C 2.2872 1.1195 0.6292
C -1.9509 -3.6639 -2.4377
C 0.0504 0.7958 -0.5666
H -0.0983 2.6748 0.5225
S 1.6608 -1.3389 -0.1828
C -0.9286 -2.8840 -1.9490
H 3.1856 0.2100 2.3640
N -0.4017 -3.3121 -4.0827
C 1.0282 0.2220 0.4660
H -0.1768 4.6462 -0.7804
H 3.1881 1.9762 2.4265
H -2.8010 1.0533 2.3493
O 2.7118 -1.8171 0.6718
H 3.1148 0.7987 -0.0025
N -0.0347 -2.6869 -2.9369
C 0.4987 -0.0094 1.9133
SMILES: C=C[C@@H]1C[C@@]2(S(=O)(=O)COc3cc(F)n[nH]3)CCC[C@H]2CCN1